Computed reaction enthalpies from bond strengths (isolated molecules, 298.15 K, bond dissociation enthalpies in kJ/mol, ±2 kJ/mol)

CCc1coc(S)n1 + OO -> O + OCCc1coc(S)n1; broken H-C in CCc1coc(S)n1 427, O-O in OO 210; formed H-O in O 496, C-O in OCCc1coc(S)n1 405; ΔH 637 - 901 = -264 kJ/mol